**Reaction energies (calculated, gas phase, 298.15 K, ±2 kJ/mol)**

{"reaction": "N#CC(F)CC(=O)O + methane (C) = hydrogen cyanide (C#N) + CC(F)CC(=O)O", "type": "exchange of groups with methane", "heat_of_reaction_kj_per_mol": -0.5}
{"reaction": "N#CC(F)CC(=O)O + chlorine (ClCl) = N#CC(F)(Cl)CC(=O)O + hydrogen chloride (Cl)", "type": "chlorination of a saturated carbon", "heat_of_reaction_kj_per_mol": -99.8}
{"reaction": "N#CC(F)CC(=O)O + methanol (CO) = COC(=O)CC(F)C#N + water (O)", "type": "esterification with methanol", "heat_of_reaction_kj_per_mol": -23.0}
{"reaction": "N#CC(F)CC(=O)O + water (O) = NC(=O)C(F)CC(=O)O", "type": "addition of water to the C≡N bond", "heat_of_reaction_kj_per_mol": -103.9}
{"reaction": "N#CC(F)CCl + methane (C) = CC(F)C#N + chloromethane (CCl)", "type": "exchange of groups with methane", "heat_of_reaction_kj_per_mol": -0.4}
{"reaction": "N#CC(F)CCl + chlorine (ClCl) = N#CC(F)(Cl)CCl + hydrogen chloride (Cl)", "type": "chlorination of a saturated carbon", "heat_of_reaction_kj_per_mol": -106.8}
{"reaction": "N#CC(F)CCl + chlorine (ClCl) = N#CC(F)C(Cl)Cl + hydrogen chloride (Cl)", "type": "chlorination of a saturated carbon", "heat_of_reaction_kj_per_mol": -100.7}
{"reaction": "N#CC(F)CCl + water (O) = NC(=O)C(F)CCl", "type": "addition of water to the C≡N bond", "heat_of_reaction_kj_per_mol": -106.6}
{"reaction": "N#CC(N)CC(=O)O + methane (C) = acetic acid (CC(=O)O) + CC(N)C#N", "type": "exchange of groups with methane", "heat_of_reaction_kj_per_mol": 6.1}
{"reaction": "N#CC(N)CC(=O)O = CC(N)C#N + carbon dioxide (O=C=O)", "type": "loss of carbon dioxide", "heat_of_reaction_kj_per_mol": -32.0}
{"reaction": "N#CC(N)CC(=O)O + chlorine (ClCl) = N#CC(N)C(Cl)C(=O)O + hydrogen chloride (Cl)", "type": "chlorination of a saturated carbon", "heat_of_reaction_kj_per_mol": -98.0}
{"reaction": "N#CC(N)CC(=O)O + water (O) = NC(=O)C(N)CC(=O)O", "type": "addition of water to the C≡N bond", "heat_of_reaction_kj_per_mol": -94.4}
{"reaction": "N#CC(N)CCCl + water (O) = N#CC(N)CCO + hydrogen chloride (Cl)", "type": "exchange of chlorine for hydroxyl", "heat_of_reaction_kj_per_mol": 20.1}
{"reaction": "N#CC(N)CCCl + methane (C) = hydrogen cyanide (C#N) + CC(N)CCCl", "type": "exchange of groups with methane", "heat_of_reaction_kj_per_mol": 30.5}
{"reaction": "N#CC(N)CCCl + chlorine (ClCl) = N#CC(N)(Cl)CCCl + hydrogen chloride (Cl)", "type": "chlorination of a saturated carbon", "heat_of_reaction_kj_per_mol": -116.5}
{"reaction": "N#CC(N)CCCl + methane (C) = CCC(N)C#N + chloromethane (CCl)", "type": "exchange of groups with methane", "heat_of_reaction_kj_per_mol": 17.6}